## Calculated geometry (gas phase, Å, at the energy minimum)

24
C10H12O2
H -4.04 1.41 -0.55
C 3.22 0.39 -0.44
C 0.29 -1.61 0.88
H 0.81 1.03 -1.21
H 4.29 0.35 -0.45
C 0.33 -0.73 -0.15
H -2.13 -0.21 0.08
H -0.81 2.55 0.01
C 0.42 0.76 -0.22
H 0.11 -3.37 -1.90
C -3.36 1.61 0.28
C 0.17 -2.71 -1.06
H 3.21 1.52 1.35
H -3.20 2.69 0.33
O 1.31 1.26 0.77
O 0.26 -1.39 -1.34
C -2.08 0.87 0.11
C 2.63 1.06 0.56
C 0.19 -2.91 0.28
H 2.68 -0.11 -1.22
C -0.89 1.47 -0.01
H 0.33 -1.36 1.92
H 0.14 -3.86 0.79
H -3.87 1.30 1.19
SMILES: C=CO[C@H](/C=C/C)c1ccco1

24
C10H12O2
C 2.17 0.51 1.22
H -0.18 -0.77 0.71
H -2.60 1.65 -0.89
C 3.26 1.38 0.90
H 1.96 0.02 2.16
C -1.96 1.01 -0.29
H -2.59 1.67 1.64
H -1.96 -1.85 0.05
H -1.77 0.11 1.67
C -2.45 0.73 1.09
C -0.85 0.55 -0.86
H -2.08 -3.49 -0.79
C 1.43 0.40 0.08
O 0.53 -1.40 -1.12
H 0.04 -3.18 -1.89
C 0.18 -0.34 -0.23
H -0.61 0.84 -1.88
C 3.09 1.73 -0.39
H 3.65 2.35 -1.07
C -0.35 -2.43 -1.22
H 4.05 1.70 1.55
C -1.52 -2.58 -0.60
H -3.43 0.24 1.07
O 1.98 1.14 -0.91
SMILES: C=CO[C@H](/C=C\C)c1ccco1